A distorted molecule, computed positions (Å) and forces (eV/Å, ±0.009). Atoms in the order of the SMILES, hydrogens last

CO[C@@](O)(Cc1ccc(F)cc1)[C@@H]1CO1

Energy above the relaxed shape: 0.689 eV

atom x y z Fx Fy Fz
C1 -0.307 3.485 1.460 -0.017 -0.024 0.000
O2 0.109 2.168 1.782 0.000 0.016 0.002
C3 0.100 1.263 0.701 -0.013 0.008 -0.003
O4 0.914 1.692 -0.350 -0.003 -0.010 -0.001
C5 0.687 -0.019 1.285 -0.021 -0.034 0.013
C6 0.704 -1.184 0.336 -0.089 -0.347 -0.202
C7 1.653 -1.264 -0.684 0.042 0.013 -0.027
C8 1.645 -2.319 -1.590 -0.326 -0.033 0.285
C9 0.673 -3.295 -1.460 -2.146 -1.037 1.298
F10 0.660 -4.317 -2.332 0.284 -0.088 -0.366
C11 -0.366 -3.352 -0.450 7.784 8.313 -0.790
C12 -0.251 -2.194 0.437 -1.039 -2.130 -0.789
C13 -1.323 1.078 0.199 0.014 -0.004 -0.011
C14 -1.601 0.487 -1.106 0.010 0.002 0.026
O15 -1.685 1.911 -0.913 -0.003 -0.010 -0.005
H16 0.355 3.937 0.721 0.009 0.004 -0.005
H17 -1.333 3.507 1.086 0.005 -0.001 0.000
H18 -0.252 4.053 2.383 0.007 0.004 0.004
H19 0.350 2.195 -0.952 -0.006 0.002 -0.001
H20 1.697 0.238 1.607 -0.007 -0.011 -0.009
H21 0.114 -0.266 2.179 -0.001 -0.002 -0.002
H22 2.395 -0.484 -0.778 0.006 -0.001 0.000
H23 2.373 -2.391 -2.384 -0.036 -0.054 -0.007
H24 -1.012 -4.047 -0.385 -4.461 -4.775 0.464
H25 -0.988 -2.152 1.229 0.017 0.188 0.142
H26 -2.074 1.019 0.979 0.002 -0.001 -0.007
H27 -0.771 0.158 -1.716 -0.011 0.009 -0.002
H28 -2.552 0.001 -1.273 -0.001 0.002 -0.005

Bond to hydrogen, length, relaxed length, force on H away from its neighbour:
C1–H16 1.090 1.090 0.011
C1–H17 1.092 1.092 -0.005
C1–H18 1.085 1.085 0.006
O4–H19 0.966 0.966 0.005
C5–H20 1.091 1.091 -0.012
C5–H21 1.090 1.090 -0.001
C7–H22 1.081 1.081 0.003
C8–H23 1.080 1.080 -0.016
C11–H24 0.951 1.080 6.551
C12–H25 1.083 1.083 0.100
C13–H26 1.084 1.084 -0.006
C14–H27 1.081 1.081 -0.010
C14–H28 1.081 1.081 0.001